Calculated acidities (isolated molecules, 298.15 K, from a machine-learned potential, ±0.4 kcal/mol):

**CC(C)CC(=N)O**

ion formed,atom,deprotonation enthalpy (kcal/mol)
CC(C)CC(=N)[O-],O,348.0

**CCCC(=N)O**

ion formed,atom,deprotonation enthalpy (kcal/mol)
CCCC(=N)[O-],O,349.2

**COC(=O)CC(=N)O**

ion formed,atom,deprotonation enthalpy (kcal/mol)
COC(=O)[CH-]C(=N)O,C,341.9
COC(=O)CC(=N)[O-],O,343.1

**COCC(=N)O**

ion formed,atom,deprotonation enthalpy (kcal/mol)
COCC(=N)[O-],O,348.1

**CP(C)CC(=N)O**

ion formed,atom,deprotonation enthalpy (kcal/mol)
CP(C)CC(=N)[O-],O,348.5

**CS(=O)CC(=N)O**

ion formed,atom,deprotonation enthalpy (kcal/mol)
CS(=O)CC(=N)[O-],O,338.3
CS(=O)[CH-]C(=N)O,C,353.2
[CH2-]S(=O)CC(=N)O,C,358.5

**C[Si](C)(C)CC(=N)O**

ion formed,atom,deprotonation enthalpy (kcal/mol)
C[Si](C)(C)CC(=N)[O-],O,347.3

**Cc1ccc(CC(=N)O)cc1**

ion formed,atom,deprotonation enthalpy (kcal/mol)
Cc1ccc(CC(=N)[O-])cc1,O,347.9

**N#CCC(=N)O**

ion formed,atom,deprotonation enthalpy (kcal/mol)
N#CCC(=N)[O-],O,336.4
N#C[CH-]C(=N)O,C,343.9

**N=C(O)CC(=O)O**

ion formed,atom,deprotonation enthalpy (kcal/mol)
N=C(O)CC(=O)[O-],O,324.0
N=C(O)[CH-]C(=O)O,C,338.8

**N=C(O)CC(F)F**

ion formed,atom,deprotonation enthalpy (kcal/mol)
N=C([O-])CC(F)F,O,339.5

**N=C(O)CC(N)=O**

ion formed,atom,deprotonation enthalpy (kcal/mol)
N=C([O-])CC(N)=O,O,334.1
N=C(O)[CH-]C(N)=O,C,343.6